## Conformers, calculated (gas phase, atoms numbered as in the SMILES, hydrogens last, ±0.1 kcal/mol)

### N#CCOC(=O)COC(F)(F)F

conformer: shape, energy above the lowest (kcal/mol)
- 1: C2-C3-O4-C5 -80°; C3-O4-C5-O6 -3°; O4-C5-C7-O8 172°; C5-C7-O8-C9 -93°; C7-O8-C9-F10 53°, 0.00
- 2: C2-C3-O4-C5 -78°; C3-O4-C5-O6 1°; O4-C5-C7-O8 22°; C5-C7-O8-C9 87°; C7-O8-C9-F10 -174°, 0.02
- 3: C2-C3-O4-C5 179°; C3-O4-C5-O6 -1°; O4-C5-C7-O8 176°; C5-C7-O8-C9 -94°; C7-O8-C9-F10 -67°, 0.11
- 4: C2-C3-O4-C5 -80°; C3-O4-C5-O6 -1°; O4-C5-C7-O8 178°; C5-C7-O8-C9 96°; C7-O8-C9-F10 -174°, 0.22
- 5: C2-C3-O4-C5 -79°; C3-O4-C5-O6 -2°; O4-C5-C7-O8 -21°; C5-C7-O8-C9 -87°; C7-O8-C9-F10 171°, 0.41

### CO[C@](C)(O)c1ccc(N)cc1

- 1: C1-O2-C3-C4 180°; O2-C3-O5-H19 63°; O2-C3-C6-C7 -48°; C8-C9-N10-H22 -157°, 0.00
- 2: C1-O2-C3-C4 -180°; O2-C3-O5-H19 64°; O2-C3-C6-C7 -46°; C8-C9-N10-H22 28°, 0.01
- 3: C1-O2-C3-C4 54°; O2-C3-O5-H19 -66°; O2-C3-C6-C7 161°; C8-C9-N10-H22 28°, 0.75
- 4: C1-O2-C3-C4 54°; O2-C3-O5-H19 -66°; O2-C3-C6-C7 162°; C8-C9-N10-H22 -156°, 0.76
- 5: C1-O2-C3-C4 170°; O2-C3-O5-H19 -83°; O2-C3-C6-C7 153°; C8-C9-N10-H22 157°, 1.30

### O=C(N[C@H]1CC[C@H](Br)CS1)[C@]12CCCC[C@H]1CCS2

- 1: O1-C2-N3-C4 -4°; C2-N3-C4-C5 128°; O1-C2-C11-C12 65°, 0.00
- 2: O1-C2-N3-C4 -4°; C2-N3-C4-C5 134°; O1-C2-C11-C12 79°, 0.59
- 3: O1-C2-N3-C4 -168°; C2-N3-C4-C5 120°; O1-C2-C11-C12 -1°; N3 on C4 equatorial; Br8 on C7 equatorial; C2 on C11 axial; S19 on C11 equatorial; C17 on C16 axial, 2.56
- 4: O1-C2-N3-C4 -9°; C2-N3-C4-C5 86°; O1-C2-C11-C12 -9°, 3.52
- 5: O1-C2-N3-C4 0°; C2-N3-C4-C5 65°; O1-C2-C11-C12 119°, 4.47